## Acidities of CCc1ccc(CNCC2CC2OC(=O)c2cn[nH]c2)cc1, calculated (isolated molecules, 298.15 K, ±0.7 kcal/mol)

| ion formed | atom | deprotonation enthalpy (kcal/mol) |
| --- | --- | --- |
| CCc1ccc(CNCC2CC2OC(=O)c2cn[n-]c2)cc1 | N | 338.5 |
| CCc1ccc(C[N-]CC2CC2OC(=O)c2cn[nH]c2)cc1 | N | 378.3 |